A distorted molecule: calculated forces (kJ/mol/Å, ±0.9) and positions (Å); atoms in the order of the SMILES, hydrogens last

FC(F)(F)/C=C/Br

Energy above the relaxed shape: 13.8 kJ/mol

9
forces, positions
F -58.7 -30.2 -8.8 -1.129 -1.241 0.692
C -34.6 163.9 -32.2 -0.281 -1.104 -0.320
F 72.1 -108.6 -20.8 0.607 -2.051 -0.219
F 15.3 -28.5 77.0 -0.938 -1.239 -1.501
C 91.3 -29.7 -193.1 0.366 0.247 -0.277
C -88.9 65.8 239.7 0.056 1.155 0.604
Br -10.2 -15.9 -16.6 0.890 2.839 0.712
H -51.4 -37.5 61.8 1.079 0.481 -1.092
H 65.1 20.9 -107.0 -0.638 0.973 1.464